Conformers (calculated, gas phase, atoms numbered as in the SMILES, hydrogens last, ±0.4 kJ/mol)

**C=CO[C@@H](/C=C\CO)[C@@H]1CO1**

| conformer | shape | ΔE (kJ/mol) |
| --- | --- | --- |
| 1 | C1-C2-O3-C4 -172°; C2-O3-C4-C5 73°; O3-C4-C5-C6 -154°; C5-C6-C7-O8 -8°; C6-C7-O8-H20 -60°; hydrogen bond O8-H···O11 1.93 Å | 0.0 |
| 2 | C1-C2-O3-C4 162°; C2-O3-C4-C5 155°; O3-C4-C5-C6 -153°; C5-C6-C7-O8 -9°; C6-C7-O8-H20 -60°; hydrogen bond O8-H···O11 1.91 Å | 2.4 |
| 3 | C1-C2-O3-C4 -3°; C2-O3-C4-C5 72°; O3-C4-C5-C6 43°; C5-C6-C7-O8 107°; C6-C7-O8-H20 -74°; hydrogen bond O8-H···O11 2.11 Å | 4.5 |
| 4 | C1-C2-O3-C4 5°; C2-O3-C4-C5 80°; O3-C4-C5-C6 -128°; C5-C6-C7-O8 122°; C6-C7-O8-H20 -53° | 6.9 |

**C=CO[C@@H](/C=C\CO)CC#N**

| conformer | shape | ΔE (kJ/mol) |
| --- | --- | --- |
| 1 | C1-C2-O3-C4 -1°; C2-O3-C4-C5 161°; O3-C4-C5-C6 -142°; C5-C6-C7-O8 -10°; C6-C7-O8-H20 -79°; hydrogen bond O8-H···N11 2.23 Å | 0.0 |
| 2 | C1-C2-O3-C4 173°; C2-O3-C4-C5 68°; O3-C4-C5-C6 -146°; C5-C6-C7-O8 -119°; C6-C7-O8-H20 72°; hydrogen bond O8-H···N11 2.17 Å | 1.5 |
| 3 | C1-C2-O3-C4 -3°; C2-O3-C4-C5 73°; O3-C4-C5-C6 31°; C5-C6-C7-O8 126°; C6-C7-O8-H20 -79°; hydrogen bond O8-H···N11 2.21 Å | 2.3 |
| 4 | C1-C2-O3-C4 -171°; C2-O3-C4-C5 72°; O3-C4-C5-C6 -144°; C5-C6-C7-O8 -8°; C6-C7-O8-H20 -79°; hydrogen bond O8-H···N11 2.25 Å | 2.6 |
| 5 | C1-C2-O3-C4 -166°; C2-O3-C4-C5 65°; O3-C4-C5-C6 30°; C5-C6-C7-O8 125°; C6-C7-O8-H20 -78°; hydrogen bond O8-H···N11 2.21 Å | 6.3 |

**C=CO[C@@H](/C=C/CO)CC(C)=O**

| conformer | shape | ΔE (kJ/mol) |
| --- | --- | --- |
| 1 | C1-C2-O3-C4 -1°; C2-O3-C4-C5 159°; O3-C4-C5-C6 2°; C5-C6-C7-O8 119°; C6-C7-O8-H21 -54° | 0.0 |
| 2 | C1-C2-O3-C4 0°; C2-O3-C4-C5 77°; O3-C4-C5-C6 -133°; C5-C6-C7-O8 -5°; C6-C7-O8-H21 -63° | 0.1 |
| 3 | C1-C2-O3-C4 -1°; C2-O3-C4-C5 161°; O3-C4-C5-C6 -130°; C5-C6-C7-O8 123°; C6-C7-O8-H21 -51° | 1.6 |
| 4 | C1-C2-O3-C4 -5°; C2-O3-C4-C5 81°; O3-C4-C5-C6 11°; C5-C6-C7-O8 122°; C6-C7-O8-H21 -52° | 3.0 |
| 5 | C1-C2-O3-C4 -2°; C2-O3-C4-C5 160°; O3-C4-C5-C6 1°; C5-C6-C7-O8 -3°; C6-C7-O8-H21 178° | 3.7 |

**C=CO[C@@H](/C=C\CO)CC(C)=O**

| conformer | shape | ΔE (kJ/mol) |
| --- | --- | --- |
| 1 | C1-C2-O3-C4 3°; C2-O3-C4-C5 78°; O3-C4-C5-C6 -135°; C5-C6-C7-O8 131°; C6-C7-O8-H21 -56° | 0.0 |
| 2 | C1-C2-O3-C4 -1°; C2-O3-C4-C5 161°; O3-C4-C5-C6 -134°; C5-C6-C7-O8 132°; C6-C7-O8-H21 -61° | 2.2 |
| 3 | C1-C2-O3-C4 -165°; C2-O3-C4-C5 66°; O3-C4-C5-C6 33°; C5-C6-C7-O8 34°; C6-C7-O8-H21 -69° | 2.4 |
| 4 | C1-C2-O3-C4 -6°; C2-O3-C4-C5 72°; O3-C4-C5-C6 28°; C5-C6-C7-O8 -103°; C6-C7-O8-H21 54° | 3.4 |
| 5 | C1-C2-O3-C4 -164°; C2-O3-C4-C5 63°; O3-C4-C5-C6 33°; C5-C6-C7-O8 121°; C6-C7-O8-H21 -64°; hydrogen bond O8-H···O12 2.07 Å | 5.2 |

**C=CO[C@@H](/C=C\CO)COC**

| conformer | shape | ΔE (kJ/mol) |
| --- | --- | --- |
| 1 | C1-C2-O3-C4 0°; C2-O3-C4-C5 76°; O3-C4-C5-C6 -154°; C5-C6-C7-O8 -5°; C6-C7-O8-H20 -57°; hydrogen bond O8-H···O10 1.88 Å | 0.0 |
| 2 | C1-C2-O3-C4 -4°; C2-O3-C4-C5 73°; O3-C4-C5-C6 34°; C5-C6-C7-O8 96°; C6-C7-O8-H20 -62°; hydrogen bond O8-H···O10 1.99 Å | 12.3 |
| 3 | C1-C2-O3-C4 -7°; C2-O3-C4-C5 74°; O3-C4-C5-C6 26°; C5-C6-C7-O8 -103°; C6-C7-O8-H20 57° | 13.4 |
| 4 | C1-C2-O3-C4 2°; C2-O3-C4-C5 157°; O3-C4-C5-C6 -150°; C5-C6-C7-O8 129°; C6-C7-O8-H20 -58° | 13.6 |
| 5 | C1-C2-O3-C4 -168°; C2-O3-C4-C5 62°; O3-C4-C5-C6 40°; C5-C6-C7-O8 102°; C6-C7-O8-H20 -61°; hydrogen bond O8-H···O10 2.05 Å | 15.1 |

**C=CO[C@@H](/C=C/CO)c1ccco1**

| conformer | shape | ΔE (kJ/mol) |
| --- | --- | --- |
| 1 | C1-C2-O3-C4 -8°; C2-O3-C4-C5 83°; O3-C4-C5-C6 4°; C5-C6-C7-O8 -5°; C6-C7-O8-H22 -62° | 0.0 |
| 2 | C1-C2-O3-C4 0°; C2-O3-C4-C5 161°; O3-C4-C5-C6 0°; C5-C6-C7-O8 121°; C6-C7-O8-H22 -55° | 0.0 |
| 3 | C1-C2-O3-C4 2°; C2-O3-C4-C5 166°; O3-C4-C5-C6 -124°; C5-C6-C7-O8 0°; C6-C7-O8-H22 -178° | 0.4 |
| 4 | C1-C2-O3-C4 172°; C2-O3-C4-C5 172°; O3-C4-C5-C6 -122°; C5-C6-C7-O8 119°; C6-C7-O8-H22 -57° | 2.3 |
| 5 | C1-C2-O3-C4 -1°; C2-O3-C4-C5 80°; O3-C4-C5-C6 136°; C5-C6-C7-O8 -123°; C6-C7-O8-H22 56° | 2.8 |